Reaction enthalpies from bond strengths, calculated (isolated molecules, 298.15 K, bond dissociation enthalpies in kcal/mol, machine-learned potential, ±0.6 kcal/mol):

C=C(C)CC(=O)Oc1ccccc1 + bromine, BrBr → C=C(C)Br + O=C(CBr)Oc1ccccc1
Broken: C-C in C=C(C)CC(=O)Oc1ccccc1 94.4, Br-Br in bromine, BrBr 46.0
Formed: C-Br in C=C(C)Br 79.0, C-Br in O=C(CBr)Oc1ccccc1 62.8
ΔH = 140.4 - 141.8 = -1.4 kcal/mol

CCC(Br)Cc1ccc(C)cc1 + chloromethane, CCl → ethane, CC + Cc1ccc(CC(Br)CCl)cc1
Broken: C-C in CCC(Br)Cc1ccc(C)cc1 88.3, C-Cl in chloromethane, CCl 83.6
Formed: C-C in ethane, CC 90.0, C-Cl in Cc1ccc(CC(Br)CCl)cc1 82.8
ΔH = 171.9 - 172.8 = -0.9 kcal/mol

O=C(O)c1cc(Cl)no1 + methane, C → methanol, CO + O=Cc1cc(Cl)no1
Broken: O-C in O=C(O)c1cc(Cl)no1 110.0, C-H in methane, C 104.7
Formed: O-C in methanol, CO 91.8, C-H in O=Cc1cc(Cl)no1 92.7
ΔH = 214.7 - 184.5 = 30.2 kcal/mol

CN(C)c1ccnc(C=O)c1 + hydrogen, [H][H] → CN(C)c1ccncc1 + formaldehyde, C=O
Broken: C-C in CN(C)c1ccnc(C=O)c1 94.9, H-H in hydrogen, [H][H] 104.1
Formed: C-H in CN(C)c1ccncc1 107.1, C-H in formaldehyde, C=O 88.1
ΔH = 199.0 - 195.2 = 3.8 kcal/mol